Bond strengths, calculated (gas phase, 298.15 K, from a machine-learned potential, ±0.02 eV):

**O=C(OCO)c1cccc(Br)c1**

bond,radicals formed,bond dissociation enthalpy (eV)
C-Br,O=C(OCO)c1c[c]ccc1 + [Br] (bromine atom),3.546
C-O,[O]C(=O)c1cccc(Br)c1 + [CH2]O,4.061
C-H,O=C(O[CH]O)c1cccc(Br)c1 + [H] (hydrogen atom),4.253
C-O,O=[C]c1cccc(Br)c1 + [O]CO,4.326
C-O,[CH2]OC(=O)c1cccc(Br)c1 + [OH] (hydroxyl radical),4.358
O-H,[O]COC(=O)c1cccc(Br)c1 + [H] (hydrogen atom),4.666
C-C,O=[C]OCO + Brc1c[c]ccc1,4.688
C-H,O=C(OCO)c1c[c]cc(Br)c1 + [H] (hydrogen atom),4.910
C-H,O=C(OCO)c1cc[c]c(Br)c1 + [H] (hydrogen atom),4.952
C-H,O=C(OCO)c1[c]ccc(Br)c1 + [H] (hydrogen atom),4.970
C-H,O=C(OCO)c1[c]c(Br)ccc1 + [H] (hydrogen atom),4.995

**O=C(OCO)c1cccc(C(F)(F)F)c1**

bond,radicals formed,bond dissociation enthalpy (eV)
C-O,[O]C(=O)c1cccc(C(F)(F)F)c1 + [CH2]O,4.073
C-H,O=C(O[CH]O)c1cccc(C(F)(F)F)c1 + [H] (hydrogen atom),4.256
C-O,O=[C]c1cccc(C(F)(F)F)c1 + [O]CO,4.338
C-O,[CH2]OC(=O)c1cccc(C(F)(F)F)c1 + [OH] (hydroxyl radical),4.356
O-H,[O]COC(=O)c1cccc(C(F)(F)F)c1 + [H] (hydrogen atom),4.667
C-C,O=[C]OCO + FC(F)(F)c1c[c]ccc1,4.702
C-C,O=C(OCO)c1c[c]ccc1 + F[C](F)F,4.770
C-H,O=C(OCO)c1c[c]cc(C(F)(F)F)c1 + [H] (hydrogen atom),4.931
C-H,O=C(OCO)c1cc[c]c(C(F)(F)F)c1 + [H] (hydrogen atom),4.961
C-H,O=C(OCO)c1[c]ccc(C(F)(F)F)c1 + [H] (hydrogen atom),4.963
C-H,O=C(OCO)c1[c]c(C(F)(F)F)ccc1 + [H] (hydrogen atom),5.004
C-F,O=C(OCO)c1cccc([C](F)F)c1 + [F] (fluorine atom),5.167

**O=C(OCO)c1cccc(C2CC2)c1**

bond,radicals formed,bond dissociation enthalpy (eV)
C-O,[O]C(=O)c1cccc(C2CC2)c1 + [CH2]O,4.018
C-H,O=C(O[CH]O)c1cccc(C2CC2)c1 + [H] (hydrogen atom),4.238
C-H,O=C(OCO)c1cccc([C]2CC2)c1 + [H] (hydrogen atom),4.247
C-O,O=[C]c1cccc(C2CC2)c1 + [O]CO,4.303
C-O,[CH2]OC(=O)c1cccc(C2CC2)c1 + [OH] (hydroxyl radical),4.345
O-H,[O]COC(=O)c1cccc(C2CC2)c1 + [H] (hydrogen atom),4.661
C-C,O=[C]OCO + [c]1cccc(C2CC2)c1,4.715
C-H,O=C(OCO)c1cccc(C2[CH]C2)c1 + [H] (hydrogen atom),4.723
C-H,O=C(OCO)c1cc[c]c(C2CC2)c1 + [H] (hydrogen atom),4.863
C-H,O=C(OCO)c1c[c]cc(C2CC2)c1 + [H] (hydrogen atom),4.886
C-H,O=C(OCO)c1[c]c(C2CC2)ccc1 + [H] (hydrogen atom),4.902
C-C,O=C(OCO)c1c[c]ccc1 + [CH]1CC1,4.904
C-H,O=C(OCO)c1[c]ccc(C2CC2)c1 + [H] (hydrogen atom),4.946

**O=C(OCO)c1cccc(CO)c1**

bond,radicals formed,bond dissociation enthalpy (eV)
C-O,[CH2]c1cccc(C(=O)OCO)c1 + [OH] (hydroxyl radical),3.539
C-H,O=C(OCO)c1cccc([CH]O)c1 + [H] (hydrogen atom),3.601
C-O,[O]C(=O)c1cccc(CO)c1 + [CH2]O,4.041
C-H,O=C(O[CH]O)c1cccc(CO)c1 + [H] (hydrogen atom),4.247
C-C,O=C(OCO)c1c[c]ccc1 + [CH2]O,4.315
C-O,O=[C]c1cccc(CO)c1 + [O]CO,4.318
C-O,[CH2]OC(=O)c1cccc(CO)c1 + [OH] (hydroxyl radical),4.360
O-H,[O]Cc1cccc(C(=O)OCO)c1 + [H] (hydrogen atom),4.557
O-H,[O]COC(=O)c1cccc(CO)c1 + [H] (hydrogen atom),4.665
C-C,O=[C]OCO + OCc1c[c]ccc1,4.712
C-H,O=C(OCO)c1c[c]cc(CO)c1 + [H] (hydrogen atom),4.898
C-H,O=C(OCO)c1cc[c]c(CO)c1 + [H] (hydrogen atom),4.904
C-H,O=C(OCO)c1[c]ccc(CO)c1 + [H] (hydrogen atom),4.948
C-H,O=C(OCO)c1[c]c(CO)ccc1 + [H] (hydrogen atom),4.952

**O=C(OCO)c1cccc(F)c1**

bond,radicals formed,bond dissociation enthalpy (eV)
C-O,[O]C(=O)c1cccc(F)c1 + [CH2]O,4.057
C-H,O=C(O[CH]O)c1cccc(F)c1 + [H] (hydrogen atom),4.252
C-O,O=[C]c1cccc(F)c1 + [O]CO,4.326
C-O,[CH2]OC(=O)c1cccc(F)c1 + [OH] (hydroxyl radical),4.357
O-H,[O]COC(=O)c1cccc(F)c1 + [H] (hydrogen atom),4.669
C-C,O=[C]OCO + Fc1c[c]ccc1,4.696
C-H,O=C(OCO)c1c[c]cc(F)c1 + [H] (hydrogen atom),4.918
C-H,O=C(OCO)c1cc[c]c(F)c1 + [H] (hydrogen atom),5.004
C-H,O=C(OCO)c1[c]ccc(F)c1 + [H] (hydrogen atom),5.020
C-H,O=C(OCO)c1[c]c(F)ccc1 + [H] (hydrogen atom),5.053
C-F,O=C(OCO)c1c[c]ccc1 + [F] (fluorine atom),5.476

**O=C(OCO)c1cccc(S)c1**

bond,radicals formed,bond dissociation enthalpy (eV)
S-H,O=C(OCO)c1cccc([S])c1 + [H] (hydrogen atom),3.523
C-S,O=C(OCO)c1c[c]ccc1 + [SH] (sulfanyl radical),3.808
C-O,[O]C(=O)c1cccc(S)c1 + [CH2]O,4.047
C-H,O=C(O[CH]O)c1cccc(S)c1 + [H] (hydrogen atom),4.249
C-O,O=[C]c1cccc(S)c1 + [O]CO,4.319
C-O,[CH2]OC(=O)c1cccc(S)c1 + [OH] (hydroxyl radical),4.357
O-H,[O]COC(=O)c1cccc(S)c1 + [H] (hydrogen atom),4.666
C-C,O=[C]OCO + Sc1c[c]ccc1,4.702
C-H,O=C(OCO)c1c[c]cc(S)c1 + [H] (hydrogen atom),4.904
C-H,O=C(OCO)c1cc[c]c(S)c1 + [H] (hydrogen atom),4.922
C-H,O=C(OCO)c1[c]c(S)ccc1 + [H] (hydrogen atom),4.944
C-H,O=C(OCO)c1[c]ccc(S)c1 + [H] (hydrogen atom),4.969

**O=C(OCO)c1ccccc1**

bond,radicals formed,bond dissociation enthalpy (eV)
C-O,[O]C(=O)c1ccccc1 + [CH2]O,4.035
C-H,O=C(O[CH]O)c1ccccc1 + [H] (hydrogen atom),4.246
C-O,O=[C]c1ccccc1 + [O]CO,4.314
C-O,[CH2]OC(=O)c1ccccc1 + [OH] (hydroxyl radical),4.358
O-H,[O]COC(=O)c1ccccc1 + [H] (hydrogen atom),4.666
C-C,O=[C]OCO + [c]1ccccc1 (phenyl radical),4.712
C-H,O=C(OCO)c1cc[c]cc1 + [H] (hydrogen atom),4.892
C-H,O=C(OCO)c1c[c]ccc1 + [H] (hydrogen atom),4.902
C-H,O=C(OCO)c1[c]cccc1 + [H] (hydrogen atom),4.978

**O=C(OCS)c1cccc(Cc2ccccc2)c1**

bond,radicals formed,bond dissociation enthalpy (eV)
C-S,[CH2]OC(=O)c1cccc(Cc2ccccc2)c1 + [SH] (sulfanyl radical),3.222
C-O,[O]C(=O)c1cccc(Cc2ccccc2)c1 + [CH2]S,3.602
C-H,O=C(OCS)c1cccc([CH]c2ccccc2)c1 + [H] (hydrogen atom),3.700
S-H,O=C(OC[S])c1cccc(Cc2ccccc2)c1 + [H] (hydrogen atom),3.810
C-C,[CH2]c1cccc(C(=O)OCS)c1 + [c]1ccccc1 (phenyl radical),3.945
C-C,O=C(OCS)c1c[c]ccc1 + [CH2]c1ccccc1 (benzyl radical),3.954
C-H,O=C(O[CH]S)c1cccc(Cc2ccccc2)c1 + [H] (hydrogen atom),4.187
C-O,O=[C]c1cccc(Cc2ccccc2)c1 + [O]CS,4.325
C-C,O=[C]OCS + [c]1cccc(Cc2ccccc2)c1,4.710
C-H,O=C(OCS)c1cccc(Cc2c[c]ccc2)c1 + [H] (hydrogen atom),4.881
C-H,O=C(OCS)c1cccc(Cc2[c]cccc2)c1 + [H] (hydrogen atom),4.888
C-H,O=C(OCS)c1cc[c]c(Cc2ccccc2)c1 + [H] (hydrogen atom),4.894
C-H,O=C(OCS)c1c[c]cc(Cc2ccccc2)c1 + [H] (hydrogen atom),4.895
C-H,O=C(OCS)c1cccc(Cc2cc[c]cc2)c1 + [H] (hydrogen atom),4.897
C-H,O=C(OCS)c1[c]ccc(Cc2ccccc2)c1 + [H] (hydrogen atom),4.943
C-H,O=C(OCS)c1[c]c(Cc2ccccc2)ccc1 + [H] (hydrogen atom),4.948